# Computed geometry (isolated molecules, Å, at the energy minimum)

## O=S(=O)(Nc1nccnn1)[C@@H]1CNC[C@@H]1[C@H](O)c1ccccn1, C13H16N6O3S

Rotational constants (GHz): 0.611, 0.124, 0.117

39
C13H16N6O3S
O 0.9937 2.3138 1.0199
S 0.1320 1.9132 -0.0484
O 0.6778 1.6567 -1.3461
N -0.9507 3.1707 -0.1659
C -1.7563 3.3969 -1.2696
N -2.1803 2.3355 -1.9595
C -2.9538 2.6379 -2.9884
C -3.2939 3.9598 -3.2657
N -2.8552 4.9595 -2.5087
N -2.0553 4.6787 -1.4902
C -0.8877 0.5445 0.4453
C -1.5154 0.8102 1.8248
N -0.5186 0.4207 2.8114
C 0.2200 -0.7089 2.2246
C -0.1114 -0.7621 0.7121
C 1.0940 -1.0679 -0.1664
O 0.7434 -1.1501 -1.5394
C 1.7157 -2.3985 0.1982
C 3.0764 -2.6029 -0.0231
C 3.6264 -3.8408 0.2694
C 2.7947 -4.8343 0.7711
C 1.4522 -4.5368 0.9596
N 0.9124 -3.3458 0.6856
H -0.6383 4.0020 0.3168
H -3.3191 1.8185 -3.5928
H -3.9310 4.2302 -4.0936
H -1.6062 0.4516 -0.3682
H -1.8358 1.8393 1.9716
H -2.3942 0.1675 1.9089
H 0.1237 1.1938 2.9164
H -0.0744 -1.6468 2.6906
H 1.2896 -0.5759 2.3931
H -0.8280 -1.5639 0.5326
H 1.8587 -0.2958 -0.0238
H 0.6861 -0.2425 -1.8603
H 3.6811 -1.8004 -0.4215
H 4.6791 -4.0275 0.1119
H 3.1739 -5.8156 1.0155
H 0.7749 -5.2843 1.3520

## CC(=O)C/C=C/[Si](C)(C)C, C8H16OSi

Rotational constants (GHz): 2.029, 0.462, 0.450

26
C8H16OSi
C 0.2144 3.4682 1.2944
C 1.5202 2.7664 1.0352
O 2.4189 2.7437 1.8458
C 1.6418 2.0397 -0.2946
C 1.1154 0.6414 -0.1235
C 0.0092 0.1588 -0.7041
Si -0.6470 -1.5659 -0.4411
C 0.4473 -2.4652 0.7736
C -0.6689 -2.4679 -2.0770
C -2.3905 -1.4513 0.2215
H 0.1511 4.3459 0.6492
H -0.6197 2.8152 1.0372
H 0.1523 3.7760 2.3332
H 1.0714 2.5567 -1.0665
H 2.6971 2.0199 -0.5643
H 1.6901 0.0191 0.5565
H -0.5261 0.8325 -1.3736
H 1.4679 -2.5562 0.4001
H 0.0680 -3.4730 0.9496
H 0.4844 -1.9518 1.7352
H -1.0782 -3.4731 -1.9646
H 0.3368 -2.5569 -2.4889
H -1.2830 -1.9392 -2.8076
H -3.0356 -0.9064 -0.4696
H -2.8215 -2.4436 0.3633
H -2.4157 -0.9330 1.1806

## CN(C)[C@@H]1CC[C@@H](c2ccccc2)C1, C13H19N

Rotational constants (GHz): 1.779, 0.322, 0.304

33
C13H19N
C -0.4323 -3.0188 2.5708
N -0.6479 -1.5944 2.3783
C -2.0686 -1.3089 2.4949
C -0.1437 -1.1622 1.0833
C 1.3512 -1.4029 0.8820
C 1.6711 -0.5100 -0.3090
C 0.8965 0.7934 -0.0263
C 0.5096 1.5297 -1.2808
C -0.4341 0.9921 -2.1604
C -0.7710 1.6492 -3.3361
C -0.1660 2.8614 -3.6573
C 0.7738 3.4066 -2.7925
C 1.1048 2.7445 -1.6130
C -0.2955 0.3510 0.8635
H 0.6308 -3.2442 2.5846
H -0.9075 -3.6202 1.7787
H -0.8568 -3.3197 3.5270
H -2.2495 -0.2403 2.4120
H -2.4239 -1.6417 3.4686
H -2.6587 -1.8224 1.7182
H -0.6832 -1.6979 0.2776
H 1.6031 -2.4470 0.7032
H 1.8832 -1.0670 1.7760
H 2.7359 -0.3334 -0.4537
H 1.2877 -0.9690 -1.2231
H 1.5403 1.4517 0.5592
H -0.9092 0.0479 -1.9224
H -1.5047 1.2170 -4.0022
H -0.4267 3.3749 -4.5718
H 1.2492 4.3474 -3.0325
H 1.8365 3.1760 -0.9416
H -1.2503 0.6114 0.4102
H -0.2442 0.8458 1.8342